A relaxed molecule: calculated positions (bohr); atoms in the order of the SMILES, hydrogens last

FCSSC[SiH3]:

atom,x (bohr),y (bohr),z (bohr)
F1,-4.114,-2.903,-0.410
C2,-2.694,-4.371,1.215
S3,0.574,-4.440,0.347
S4,1.767,-0.961,1.486
C5,0.992,1.052,-1.159
Si6,2.012,4.387,-0.467
H7,-3.381,-6.308,1.112
H8,-2.897,-3.601,3.108
H9,1.963,0.369,-2.841
H10,-1.038,0.996,-1.492
H11,4.758,4.463,-0.001
H12,0.669,5.349,1.776
H13,1.391,5.965,-2.679

Bonds of each atom but hydrogen, with their lengths:
F1: C2 2.610
C2: F1 2.610, S3 3.382, H7 2.058, H8 2.054
S3: C2 3.382, S4 3.850
S4: S3 3.850, C5 3.413
C5: S4 3.413, Si6 3.555, H9 2.059, H10 2.058
Si6: C5 3.555, H11 2.786, H12 2.786, H13 2.787

Angles: F1–C2–S3 112°, C2–S3–S4 102°, S3–S4–C5 103°, S4–C5–Si6 110°